## Calculated electron affinities of radicals (gas phase, 298.15 K, from a machine-learned potential, ±0.5 kcal/mol)

| radical | anion | electron affinity (kcal/mol) |
| --- | --- | --- |
| [CH2]S(=O)(=O)CCCCC(=O)O | [CH2-]S(=O)(=O)CCCCC(=O)O | 53.1 |
| CS(=O)(=O)[CH]CCCC(=O)O | CS(=O)(=O)[CH-]CCCC(=O)O | 48.8 |
| CS(=O)(=O)CCC[CH]C(=O)O | CS(=O)(=O)CCC[CH-]C(=O)O | 55.5 |
| CS(=O)(=O)CCCCC([O])=O | CS(=O)(=O)CCCCC(=O)[O-] | 91.7 |
| [CH2]S(=O)(=O)CCCCC(=O)OO | [CH2-]S(=O)(=O)CCCCC(=O)OO | 59.4 |
| CS(=O)(=O)[CH]CCCC(=O)OO | CS(=O)(=O)[CH-]CCCC(=O)OO | 51.0 |
| CS(=O)(=O)CCC[CH]C(=O)OO | CS(=O)(=O)CCC[CH-]C(=O)OO | 60.2 |
| CS(=O)(=O)CCCCC(=O)O[O] | CS(=O)(=O)CCCCC(=O)O[O-] | 68.4 |
| [CH2]S(=O)(=O)CCCCC(F)(F)F | [CH2-]S(=O)(=O)CCCCC(F)(F)F | 57.4 |
| CS(=O)(=O)[CH]CCCC(F)(F)F | CS(=O)(=O)[CH-]CCCC(F)(F)F | 52.5 |
| [CH2]S(=O)(=O)CCCCC(N)=O | [CH2-]S(=O)(=O)CCCCC(N)=O | 63.1 |
| CS(=O)(=O)[CH]CCCC(N)=O | CS(=O)(=O)[CH-]CCCC(N)=O | 47.4 |
| CS(=O)(=O)CCC[CH]C(N)=O | CS(=O)(=O)CCC[CH-]C(N)=O | 48.7 |
| CS(=O)(=O)CCCCC([NH])=O | CS(=O)(=O)CCCCC([NH-])=O | 77.3 |
| [CH2]S(=O)(=O)CCCCC=O | [CH2-]S(=O)(=O)CCCCC=O | 53.8 |
| CS(=O)(=O)[CH]CCCC=O | CS(=O)(=O)[CH-]CCCC=O | 47.9 |
| CS(=O)(=O)CCC[CH]C=O | CS(=O)(=O)CCC[CH-]C=O | 55.8 |
| [CH2]S(=O)(=O)CCCCCN | [CH2-]S(=O)(=O)CCCCCN | 54.9 |
| CS(=O)(=O)[CH]CCCCN | CS(=O)(=O)[CH-]CCCCN | 49.0 |
| CS(=O)(=O)CCCCC[NH] | CS(=O)(=O)CCCCC[NH-] | 32.9 |